Calculated positions (bohr), a relaxed molecule. Atoms in the order of the SMILES, hydrogens last

C#C/C(C)=C\c1ccc(OC)cc1

Double bond: C3=C5
Triple bond: C1#C2
Aromatic bonds: C6:C7, C6:C13, C7:C8, C8:C9, C9:C12, C12:C13

Angles: C1–C2–C3 174°, C2–C3–C4 114°, C2–C3–C5 125°, C4–C3–C5 121°, C3–C5–C6 131°, C5–C6–C7 125°, C5–C6–C13 117°, C7–C6–C13 117°, C6–C7–C8 121°, C7–C8–C9 121°, C8–C9–O10 116°, C8–C9–C12 120°, O10–C9–C12 125°, C9–O10–C11 117°, C9–C12–C13 119°, C6–C13–C12 122°

atom  x (bohr)  y (bohr)  z (bohr)
C1    -4.947    -5.660    1.568
C2    -3.175    -4.625    2.573
C3    -1.113    -3.573    3.958
C4    -0.646    -4.809    6.481
C5    0.357     -1.652    3.151
C6    0.308     -0.171    0.822
C7    -1.498    -0.416    -1.112
C8    -1.379    1.067     -3.254
C9    0.546     2.850     -3.552
O10   0.492     4.201     -5.734
C11   2.407     6.034     -6.064
C12   2.350     3.137     -1.664
C13   2.204     1.632     0.488
H14   -6.497    -6.530    0.636
H15   0.948     -3.929    7.436
H16   -0.256    -6.817    6.241
H17   -2.311    -4.649    7.682
H18   1.856     -1.104    4.440
H19   -3.004    -1.775    -0.929
H20   -2.766    0.878     -4.741
H21   2.334     7.465     -4.580
H22   2.043     6.913     -7.879
H23   4.277     5.165     -6.084
H24   3.856     4.503     -1.832
H25   3.619     1.865     1.947